# Tautomeric equilibria, computed (isolated molecules, 298.15 K, from a machine-learned potential, ±0.7 kcal/mol)

tautomer A	tautomer B	ΔH (A to B) (kcal/mol)	ΔG (A to B) (kcal/mol)
OC(=C1CCCC2CCCCC12)c1cnno1	O=C(c1cnno1)C1CCCC2CCCCC21	-11.1	-11.1